Calculated reaction thermochemistry (gas phase, 298.15 K, machine-learned potential, ±0.5 kcal/mol)

reaction: type | reaction enthalpy (kcal/mol) | Gibbs energy of reaction (kcal/mol)
CNS(=O)(=O)CCN + methane, C = ethylamine, CCN + CNS(C)(=O)=O: exchange of groups with methane | 5.0 | 2.2
CNS(=O)(=O)CCN + methane, C = CCS(=O)(=O)NC + methylamine, CN: exchange of groups with methane | 5.8 | 3.0
PCCCl + methane, C = chloroethane, CCCl + methylphosphine, CP: exchange of groups with methane | 2.4 | 0.6
PCCCl + chlorine, ClCl = PC(Cl)CCl + hydrogen chloride, Cl: chlorination of a saturated carbon | -26.4 | -25.8
O=C=CCC=O + hydroxylamine, NO = O=C=CCC=NO + water, O: oxime formation | -13.0 | -11.6
O=C=CCC=O + methane, C = formaldehyde, C=O + CCC=C=O: exchange of groups with methane | 9.8 | 8.6
O=C1C=CC=CC1F + water, O = O=C1C(F)C=CCC1O: addition of water to the C=C bond | -7.4 | 4.1
O=C1C=CC=CC1F + hydrogen bromide, Br = O=C1C=CC(Br)CC1F: addition of hydrogen bromide to the C=C bond | -15.6 | -4.6
OC1CN1 = C1=CN1 + water, O: loss of water | 51.8 | 40.3
OC1CN1 = O=C1CN1 + hydrogen, [H][H]: loss of hydrogen from the alcohol | 21.5 | 13.0
CCC1CCC(CN)C1 + chlorine, ClCl = CCC1CCC(Cl)(CN)C1 + hydrogen chloride, Cl: chlorination of a saturated carbon | -35.0 | -33.8
CCC1CCC(CN)C1 + chlorine, ClCl = CCC1(Cl)CCC(CN)C1 + hydrogen chloride, Cl: chlorination of a saturated carbon | -34.6 | -33.2
FC(F)(F)C=CP + methane, C = C=CP + CC(F)(F)F: exchange of groups with methane | 0.1 | -0.8
FC(F)(F)C=CP + bromine, BrBr = FC(F)(F)C(Br)C(P)Br: addition of bromine to the C=C bond | -21.1 | -8.8
C=C(C)CCC#N + water, O = CC(CO)CCC#N: addition of water to the C=C bond | -7.3 | 4.3
C=C(C)CCC#N + hydrogen bromide, Br = CC(C)(Br)CCC#N: addition of hydrogen bromide to the C=C bond | -18.9 | -7.6
C#CC(C)=C[N+](=O)[O-] + 3 hydrogen, [H][H] = C#CC(C)=CN + 2 water, O: reduction of the nitro group with hydrogen | -115.3 | -111.7
C#CC(C)=C[N+](=O)[O-] + methane, C = propyne, C#CC + CC=C[N+](=O)[O-]: exchange of groups with methane | 1.6 | 0.5
CC(C)(CN)CN + methane, C = CC(C)CN + ethylamine, CCN: exchange of groups with methane | 5.8 | 3.0
CC(C)(CN)CN + methane, C = CC(C)(C)CN + methylamine, CN: exchange of groups with methane | 5.1 | 2.8
CN(CCN)N=O + methane, C = CCN(C)N=O + methylamine, CN: exchange of groups with methane | 4.8 | 2.3
CN(CCN)N=O + chlorine, ClCl = CN(N=O)C(Cl)CN + hydrogen chloride, Cl: chlorination of a saturated carbon | -30.3 | -30.2
CC1CC(C(=O)O)CO1 + methanol, CO = COC(=O)C1COC(C)C1 + water, O: esterification with methanol | -5.0 | -3.7
CC1CC(C(=O)O)CO1 + chlorine, ClCl = O=C(O)C1COC(CCl)C1 + hydrogen chloride, Cl: chlorination of a saturated carbon | -27.8 | -27.0